# Electron affinities of radicals (calculated, gas phase, 298.15 K, ±0.5 kcal/mol)

radical,anion,electron affinity (kcal/mol)
CSC1CCN([O])C1,CSC1CCN([O-])C1,19.5
CN(C)C1C[CH]C(=O)N1,CN(C)C1C[CH-]C(=O)N1,33.9
C=CCC([NH])(O)C#CC,C=CCC([NH-])(O)C#CC,40.3
C#Cc1cc([NH])on1,C#Cc1cc([NH-])on1,53.8
C=CCC(N)([O])C#CC,C=CCC(N)([O-])C#CC,56.2
[NH]c1nc(C=O)n[nH]1,[NH-]c1nc(C=O)n[nH]1,62.0
CN(C)C1CCC(=O)[N]1,CN(C)C1CCC(=O)[N-]1,65.0
C#CC(C[O])CO,C#CC(C[O-])CO,65.8
N#Cc1ccc([S])cc1,N#Cc1ccc([S-])cc1,69.7
NC1=NC(C=O)=N[N]1,Nc1nc(C=O)n[n-]1,75.8
[O]B(O)c1nccnn1,[O-]B(O)c1nccnn1,78.4
[C]#Cc1cc(N)on1,[C-]#Cc1cc(N)on1,80.2
[C]#CC(CO)CO,[C-]#CC(CO)CO,83.0
[O]B(O)Cc1cnno1,[O-]B(O)Cc1cnno1,88.2